Bonds broken and formed (calculated, gas phase, 298.15 K, bond dissociation enthalpies in kcal/mol, from a machine-learned potential, ±0.6 kcal/mol)

CC(=O)OC(CCCl)Cc1ccccc1 + bromine, BrBr -> CC(=O)OC(Br)CCCl + BrCc1ccccc1
Broken: C-C in CC(=O)OC(CCCl)Cc1ccccc1 78.5, Br-Br in bromine, BrBr 46.0
Formed: C-Br in CC(=O)OC(Br)CCCl 69.0, C-Br in BrCc1ccccc1 58.5
ΔH = 124.5 - 127.5 = -3.0 kcal/mol

CCc1cc(N(C)C)cc(S(C)(=O)=O)c1 + hydrogen chloride, Cl -> CN(C)c1cc(Cl)cc(S(C)(=O)=O)c1 + ethane, CC
Broken: C-C in CCc1cc(N(C)C)cc(S(C)(=O)=O)c1 102.5, Cl-H in hydrogen chloride, Cl 103.0
Formed: C-Cl in CN(C)c1cc(Cl)cc(S(C)(=O)=O)c1 96.4, C-H in ethane, CC 101.0
ΔH = 205.5 - 197.4 = 8.1 kcal/mol

COC(CC(C)(C)C)(OC)c1ccc(C#N)cc1 + chlorine, ClCl -> hydrogen chloride, Cl + COC(OC)(c1ccc(C#N)cc1)C(Cl)C(C)(C)C
Broken: H-C in COC(CC(C)(C)C)(OC)c1ccc(C#N)cc1 98.6, Cl-Cl in chlorine, ClCl 57.8
Formed: H-Cl in hydrogen chloride, Cl 103.0, C-Cl in COC(OC)(c1ccc(C#N)cc1)C(Cl)C(C)(C)C 79.0
ΔH = 156.4 - 182.0 = -25.6 kcal/mol

O=Cc1cnc(F)nn1 + methane, C -> fluoromethane, CF + O=Cc1cncnn1
Broken: F-C in O=Cc1cnc(F)nn1 128.9, C-H in methane, C 104.7
Formed: F-C in fluoromethane, CF 110.3, C-H in O=Cc1cncnn1 110.9
ΔH = 233.6 - 221.2 = 12.4 kcal/mol